Bonds broken and formed (calculated, gas phase, 298.15 K, bond dissociation enthalpies in kJ/mol, from a machine-learned potential, ±3 kJ/mol):

C#CCN1CC1c1ccc(C)cc1 + ClCl → Cc1ccc(Cl)cc1 + C#CCN1CC1Cl
Broken: C-C in C#CCN1CC1c1ccc(C)cc1 463, Cl-Cl in ClCl 242
Formed: C-Cl in Cc1ccc(Cl)cc1 407, C-Cl in C#CCN1CC1Cl 373
ΔH = 705 - 780 = -75 kJ/mol